Acidities (calculated, gas phase, 298.15 K, ±0.02 eV)

CC(=O)Oc1ncccc1CN:

ion formed: atom; deprotonation enthalpy (eV)
- [CH2-]C(=O)Oc1ncccc1CN: C; 15.526
- CC(=O)Oc1ncccc1C[NH-]: N; 16.686

NCNC(=O)C(N)Cl:

- NC[N-]C(=O)C(N)Cl: N; 15.003
- NCNC(=O)[C-](N)Cl: C; 15.900
- [NH-]CNC(=O)C(N)Cl: N; 16.304

COC1CC(S)CO1:

- COC1CC([S-])CO1: S; 15.048

CSc1cc2ccc(CO)cc2o1:

- CSc1cc2ccc(C[O-])cc2o1: O; 15.900

CC(=O)c1ccc2c(C(=O)O)c[nH]c2c1:

- CC(=O)c1ccc2c(C(=O)O)c[n-]c2c1: N; 14.281
- CC(=O)c1ccc2c(C(=O)[O-])c[nH]c2c1: O; 14.686
- [CH2-]C(=O)c1ccc2c(C(=O)O)c[nH]c2c1: C; 15.633